Computed geometry (gas phase, Å, at the energy minimum):

OCN1CC[C@H](Cl)C1, C5H10ClNO:

Rotational constants (GHz): 3.727, 0.914, 0.821

18
C5H10ClNO
H 1.502 0.417 -0.868
H -1.927 0.273 0.722
O 0.753 2.429 0.605
H -1.395 -1.999 0.096
H 1.485 1.128 1.945
H 0.483 -1.259 -2.110
N 0.174 0.091 0.753
H -1.123 0.898 -0.744
H -0.234 1.511 2.179
H 0.705 -2.456 -0.839
C 1.154 -0.395 -0.222
C -1.091 0.127 0.040
C -1.085 -1.242 -0.617
H -0.097 2.787 0.347
C 0.378 -1.440 -1.043
H 2.014 -0.814 0.297
C 0.537 1.294 1.438
Cl -2.234 -1.350 -1.977

CP(C)C1(C)CC1, C6H13P:

Rotational constants (GHz): 3.074, 1.620, 1.570

20
C6H13P
C -1.779 0.234 1.331
H 1.608 -0.995 0.808
H -1.125 -0.161 2.109
C 0.608 1.783 -1.004
P -1.234 -0.231 -0.361
H -0.402 -2.432 -0.955
H 1.367 2.433 -0.595
C 1.434 0.079 0.739
H -1.888 -2.536 -0.014
H 1.067 0.428 1.705
H -0.351 -2.223 0.808
H 2.398 0.559 0.559
H 0.464 0.253 -2.604
H 2.122 0.400 -1.858
H -0.289 2.280 -1.345
H -1.816 1.320 1.413
C -0.930 -2.023 -0.094
H -2.785 -0.150 1.494
C 1.059 0.567 -1.759
C 0.473 0.416 -0.375

C/C=C/[C@]1(COC=O)C[C@](Br)(CCl)S[C@H]1OCC, C12H18BrClO3S:

Rotational constants (GHz): 0.324, 0.226, 0.154

36
C12H18BrClO3S
H -0.391 0.049 2.144
H 0.641 -3.919 1.050
Cl 2.245 -2.879 2.411
C 3.698 -0.604 -1.518
C 1.313 -0.239 -0.857
H 0.999 -0.551 -1.849
H -0.545 2.079 0.874
O 2.216 3.283 -0.860
H -4.168 2.142 0.368
C 1.025 -2.905 1.113
H 3.288 -0.920 -2.476
C -0.116 -1.920 1.338
H 1.233 2.014 0.714
C 0.223 0.211 0.095
C -1.143 -0.232 -0.446
C 0.305 -0.453 1.475
C 0.284 1.725 0.270
C 2.613 -0.219 -0.566
Br -1.087 -2.479 2.955
H -3.474 0.465 -1.350
C -3.451 0.225 -0.282
H -3.688 -0.835 -0.162
H -5.430 0.924 0.142
C 1.196 3.072 -1.452
S -1.195 -2.033 -0.124
H 4.300 -1.417 -1.112
H 1.301 -0.393 1.910
O -2.144 0.472 0.221
H -1.226 -0.098 -1.529
H 1.538 -2.639 0.194
C -4.413 1.089 0.493
H 2.931 0.100 0.422
H 0.967 3.456 -2.450
H 4.370 0.237 -1.690
O 0.155 2.349 -1.020
H -4.369 0.844 1.553

C/C=C/[C@]1(COC=O)C[C@@](Br)(CCl)S[C@H]1OCC, C12H18BrClO3S:

Rotational constants (GHz): 0.315, 0.231, 0.164

36
C12H18BrClO3S
H 0.252 4.232 1.849
Br -1.669 0.529 3.380
C -1.649 -0.071 0.545
H 1.832 1.625 1.341
H 0.173 -3.854 -1.728
C -0.671 0.909 -1.515
H 2.480 -1.962 -1.041
H -1.454 1.660 -1.621
C 0.451 1.814 -3.350
Cl -1.964 -3.242 1.040
C 0.985 2.299 1.285
H -3.161 -1.660 2.292
C -0.409 0.618 -0.042
C 1.150 -3.418 -1.930
H 1.888 -4.218 -1.957
O 0.548 1.417 -2.080
S 0.498 -1.063 1.829
H 1.122 -2.937 -2.906
H -1.795 -2.340 3.200
H 1.998 4.166 1.580
H 1.425 2.172 -3.696
C -0.131 1.919 0.668
H -0.963 0.011 -2.052
C -1.272 -0.714 1.880
H -1.951 -0.874 -0.129
H 1.313 3.472 3.040
C 1.142 3.617 1.972
H -2.484 0.617 0.673
H 1.532 -2.905 0.128
H -0.971 2.610 0.649
O 0.504 -1.415 -0.849
C 0.698 -0.432 0.123
C 1.504 -2.424 -0.853
C -2.111 -1.934 2.244
H 1.703 -0.011 0.048
O -0.546 1.789 -4.016

C/C=C/[C@]1(COC=O)C[C@@](Br)(CCl)S[C@@H]1OCC, C12H18BrClO3S:

Rotational constants (GHz): 0.279, 0.258, 0.166

36
C12H18BrClO3S
H 1.360 3.715 1.359
H -2.072 0.021 0.103
Cl 2.531 -3.636 -0.501
C -1.167 -0.040 -0.514
H -3.112 1.427 -1.422
H 2.138 -2.672 3.166
H -2.961 2.700 -3.565
C -2.064 2.490 -2.984
H 0.631 1.090 2.817
C 1.218 3.139 2.271
H -2.503 0.394 -2.729
C 0.558 -1.900 -1.356
H -0.793 -0.435 2.266
H 1.434 0.053 -1.333
H 0.388 -4.050 -1.364
H -1.238 2.320 -3.671
H 0.726 1.965 -0.106
C 1.149 -2.541 2.720
C 0.119 -0.094 0.339
H 2.157 3.132 2.825
C 0.802 -3.270 -0.732
C 0.769 1.746 1.966
O -1.090 1.047 -1.380
C -0.173 -0.973 1.549
S -1.243 -1.644 -1.398
C -2.282 1.274 -2.120
C 1.162 -0.710 -0.607
H 0.485 3.656 2.893
H -1.835 3.360 -2.372
O 0.288 -3.376 2.704
H 2.063 -1.011 -0.077
H -0.695 -1.881 1.267
C 0.560 1.295 0.729
O 1.066 -1.312 2.195
H 0.342 -3.325 0.250
Br 1.282 -1.953 -3.187

N[C@H]1C[C@@H]1C(=O)N(C=O)C(=O)c1cnc(OC(F)(F)F)cn1, C11H9F3N4O4:

Rotational constants (GHz): 0.655, 0.124, 0.110

31
C11H9F3N4O4
N -0.264 -0.643 -1.076
H 3.792 1.002 -0.298
C -1.320 -1.294 -1.524
H -1.688 3.559 0.627
C 0.752 -1.385 -0.614
C 0.627 1.039 0.955
N 1.834 0.641 0.272
C 2.962 1.469 0.240
C 0.190 2.418 0.726
F -2.565 -5.142 -0.753
C 0.029 3.278 1.965
H 1.453 4.704 1.887
C -1.176 2.822 1.225
N 0.448 4.637 1.798
H 1.544 -3.349 -0.245
O -2.502 -3.263 -1.959
O 0.083 0.242 1.677
O 3.071 -1.224 -0.213
H -1.772 2.038 1.666
F -1.733 -5.210 -2.735
H 0.596 2.931 -0.130
C 0.709 -2.768 -0.608
C -1.351 -2.695 -1.489
H -2.156 -0.730 -1.912
H 0.241 2.760 2.894
N -0.366 -3.435 -1.046
C -2.635 -4.625 -1.967
O 3.011 2.559 0.748
F -3.834 -4.871 -2.462
H 0.028 5.231 2.500
C 1.989 -0.691 -0.153